**Conformers, computed (gas phase, atoms numbered as in the SMILES, hydrogens last, ±0.1 kcal/mol)**

**C1CC[C@H]2OCSC[C@@H]2OC1**

conformer: shape | ΔE (kcal/mol)
- 1: C3 on C4 equatorial; O10 on C9 equatorial | 0.00
- 2: C3 on C4 equatorial; O10 on C9 equatorial | 1.06
- 3: C3 on C4 equatorial; O10 on C9 equatorial | 3.95
- 4: differs in other angles | 4.97
- 5: differs in other angles | 5.66

**C1CC[C@H]2OCSCC[C@@H]2C1**

- 1: O5 on C4 equatorial; C9 on C10 equatorial | 0.00
- 2: O5 on C4 equatorial; C9 on C10 equatorial | 2.10
- 3: differs in other angles | 5.01
- 4: differs in other angles | 5.66
- 5: differs in other angles | 7.58

**C1CC[C@H]2OOC[C@]23CCCOCC[C@@H]3C1**

conformer: shape; ΔE (kcal/mol)
- 1: differs in other angles; 0.00
- 2: differs in other angles; 1.10
- 3: differs in other angles; 2.12
- 4: differs in other angles; 3.90
- 5: differs in other angles; 5.95